## Conformers (calculated, isolated molecules, atoms numbered as in the SMILES, hydrogens last, ±0.004 eV)

### OCC[C@H]1COC[C@]1(S)[C@H](O)c1cc(O)nc2c1C[C@@H]2O

conformer	shape	energy above the lowest (eV)
1	H22-O1-C2-C3 177°; O1-C2-C3-C4 58°; C2-C3-C4-C5 58°; C7-C8-S9-H32 -56°; C7-C8-C10-O11 178°	0.000
2	H22-O1-C2-C3 166°; O1-C2-C3-C4 -67°; C2-C3-C4-C5 158°; C7-C8-S9-H32 -58°; C7-C8-C10-O11 -177°	0.010
3	H22-O1-C2-C3 -81°; O1-C2-C3-C4 78°; C2-C3-C4-C5 167°; C7-C8-S9-H32 166°; C7-C8-C10-O11 -175°; hydrogen bond O1-H···O11 1.81 Å	0.058
4	H22-O1-C2-C3 -68°; O1-C2-C3-C4 -180°; C2-C3-C4-C5 165°; C7-C8-S9-H32 -67°; C7-C8-C10-O11 57°	0.091
5	H22-O1-C2-C3 -73°; O1-C2-C3-C4 66°; C2-C3-C4-C5 -57°; C7-C8-S9-H32 -36°; C7-C8-C10-O11 60°; hydrogen bond O1-H···O6 1.98 Å	0.091

### OCC[C@H]1COC[C@@]1(S)[C@H](O)c1cc(O)nc2c1C[C@@H]2O

conformer	shape	energy above the lowest (eV)
1	H22-O1-C2-C3 -178°; O1-C2-C3-C4 -59°; C2-C3-C4-C5 75°; C7-C8-S9-H32 -72°; C7-C8-C10-O11 61°; hydrogen bond O11-H···O6 1.93 Å	0.000
2	H22-O1-C2-C3 62°; O1-C2-C3-C4 178°; C2-C3-C4-C5 67°; C7-C8-S9-H32 -168°; C7-C8-C10-O11 62°; hydrogen bond O11-H···O6 1.96 Å	0.125
3	H22-O1-C2-C3 -65°; O1-C2-C3-C4 -65°; C2-C3-C4-C5 64°; C7-C8-S9-H32 62°; C7-C8-C10-O11 -174°	0.145
4	H22-O1-C2-C3 180°; O1-C2-C3-C4 -64°; C2-C3-C4-C5 74°; C7-C8-S9-H32 -176°; C7-C8-C10-O11 64°	0.173
5	H22-O1-C2-C3 -65°; O1-C2-C3-C4 -48°; C2-C3-C4-C5 173°; C7-C8-S9-H32 -121°; C7-C8-C10-O11 -173°	0.173

### OCC[C@H]1CS[C@H]2CCC[C@@H]12

conformer	shape	energy above the lowest (eV)
1	H12-O1-C2-C3 66°; O1-C2-C3-C4 57°; C2-C3-C4-C5 62°	0.000
2	H12-O1-C2-C3 -177°; O1-C2-C3-C4 -58°; C2-C3-C4-C5 179°	0.000
3	H12-O1-C2-C3 179°; O1-C2-C3-C4 59°; C2-C3-C4-C5 61°	0.004
4	H12-O1-C2-C3 -178°; O1-C2-C3-C4 -178°; C2-C3-C4-C5 176°	0.011
5	H12-O1-C2-C3 178°; O1-C2-C3-C4 174°; C2-C3-C4-C5 62°	0.016

### OCC[C@H]1CS[C@@H]2CCC[C@H]12

conformer	shape	energy above the lowest (eV)
1	H12-O1-C2-C3 -178°; O1-C2-C3-C4 -59°; C2-C3-C4-C5 177°	0.000
2	H12-O1-C2-C3 -69°; O1-C2-C3-C4 61°; C2-C3-C4-C5 63°	0.017
3	H12-O1-C2-C3 62°; O1-C2-C3-C4 174°; C2-C3-C4-C5 67°	0.022
4	H12-O1-C2-C3 -179°; O1-C2-C3-C4 59°; C2-C3-C4-C5 62°	0.023
5	H12-O1-C2-C3 -62°; O1-C2-C3-C4 -174°; C2-C3-C4-C5 177°	0.038

### OCC[C@H]1CS[C@@H]2CCC[C@@H]12

conformer	shape	energy above the lowest (eV)
1	H12-O1-C2-C3 179°; O1-C2-C3-C4 63°; C2-C3-C4-C5 76°	0.000
2	H12-O1-C2-C3 66°; O1-C2-C3-C4 62°; C2-C3-C4-C5 78°	0.009
3	H12-O1-C2-C3 -70°; O1-C2-C3-C4 63°; C2-C3-C4-C5 -63°	0.045
4	H12-O1-C2-C3 176°; O1-C2-C3-C4 -66°; C2-C3-C4-C5 155°	0.054
5	H12-O1-C2-C3 -62°; O1-C2-C3-C4 -179°; C2-C3-C4-C5 154°	0.080

### OCC[C@H]1CS[C@H]2CCC[C@]12CO

conformer	shape	energy above the lowest (eV)
1	H14-O1-C2-C3 178°; O1-C2-C3-C4 58°; C2-C3-C4-C5 61°; C10-C11-C12-O13 179°; C11-C12-O13-H31 -53°	0.000
2	H14-O1-C2-C3 61°; O1-C2-C3-C4 174°; C2-C3-C4-C5 64°; C10-C11-C12-O13 179°; C11-C12-O13-H31 -54°	0.035
3	H14-O1-C2-C3 -66°; O1-C2-C3-C4 -64°; C2-C3-C4-C5 71°; C10-C11-C12-O13 179°; C11-C12-O13-H31 -53°	0.038
4	H14-O1-C2-C3 74°; O1-C2-C3-C4 -60°; C2-C3-C4-C5 175°; C10-C11-C12-O13 178°; C11-C12-O13-H31 -54°	0.040
5	H14-O1-C2-C3 -73°; O1-C2-C3-C4 63°; C2-C3-C4-C5 62°; C10-C11-C12-O13 179°; C11-C12-O13-H31 -54°	0.041